## Computed heats of reaction (isolated molecules, 298.15 K, ±0.02 to 0.05 eV)

reaction: heat of reaction (eV); ΔG (eV)
CN=C(COc1ccccc1)c1ccccc1 + methane, C ⇌ CCOc1ccccc1 + CN=Cc1ccccc1: 0.040; -0.101
CN=C(COc1ccccc1)c1ccccc1 + hydrogen, [H][H] ⇌ CNC(COc1ccccc1)c1ccccc1: -0.868; -0.499
CN=C(COc1ccccc1)c1ccccc1 + chlorine, ClCl ⇌ ClCN=C(COc1ccccc1)c1ccccc1 + hydrogen chloride, Cl: -1.216; -1.183
CN=C(COc1ccccc1)c1ccccc1 + nitric acid, O[N+](=O)[O-] ⇌ CN=C(COc1ccccc1)c1ccccc1[N+](=O)[O-] + water, O: -1.222; -1.123
Oc1ccc(Br)o1 + chlorine, ClCl ⇌ Oc1oc(Br)cc1Cl + hydrogen chloride, Cl: -1.100; -1.069
Oc1ccc(Br)o1 + nitric acid, O[N+](=O)[O-] ⇌ O=[N+]([O-])c1cc(O)oc1Br + water, O: -1.072; -1.014
Oc1ccc(Br)o1 + hydrogen chloride, Cl ⇌ Oc1ccc(Cl)o1 + hydrogen bromide, Br: 0.035; 0.032
Oc1ccc(Br)o1 + chlorine, ClCl ⇌ Oc1cc(Cl)c(Br)o1 + hydrogen chloride, Cl: -1.120; -1.100
CCOC1CCCC1S(=O)(=O)Nc1ncsn1 + chlorine, ClCl ⇌ CCOC1CCCC1(Cl)S(=O)(=O)Nc1ncsn1 + hydrogen chloride, Cl: -1.020; -0.967
CCOC1CCCC1S(=O)(=O)Nc1ncsn1 + methane, C ⇌ ethane, CC + COC1CCCC1S(=O)(=O)Nc1ncsn1: 0.276; 0.244
CCOC1CCCC1S(=O)(=O)Nc1ncsn1 + chlorine, ClCl ⇌ CCOC1CCCC1S(=O)(=O)Nc1nsc(Cl)n1 + hydrogen chloride, Cl: -1.142; -1.108
CCOC1CCCC1S(=O)(=O)Nc1ncsn1 + nitric acid, O[N+](=O)[O-] ⇌ CCOC1CCCC1S(=O)(=O)Nc1nsc([N+](=O)[O-])n1 + water, O: -0.783; -0.705